Enthalpies of isomers (calculated, isolated molecules, 298.15 K)

C15H20F4N4O (±1.4 kJ/mol)

isomer: enthalpy above the lowest of these (kJ/mol)
CC(C)(CC(F)(F)F)[C@@H]1CN[C@H](F)C[C@H]1C(=O)Nc1cnccn1: 0.0
CC(C)(CC(F)(F)F)[C@@H]1CN[C@@H](F)C[C@@H]1C(=O)Nc1cnccn1: 9.1
CC(C)(CC(F)(F)F)[C@@H]1CN[C@H](F)C[C@@H]1C(=O)Nc1cnccn1: 20.0

C10H17BN4O4S (±1.3 kJ/mol)

O=C(c1nnn[nH]1)[C@@]1(B(O)O)CSCC[C@H](CCO)C1: 0.0
O=C(c1nnn[nH]1)[C@@]1(B(O)O)CSCC[C@@H](CCO)C1: 2.5

C14H21BrN4O2S2 (±1.4 kJ/mol)

CS(=O)(=O)c1cc(Br)ccc1S[C@@H]1N[C@H]2CC[C@@H](NN)C[C@H]2N1: 0.0
CS(=O)(=O)c1cc(Br)ccc1S[C@@H]1N[C@@H]2CC[C@@H](NN)C[C@H]2N1: 17.2
CS(=O)(=O)c1cc(Br)ccc1S[C@@H]1N[C@H]2CC[C@H](NN)C[C@@H]2N1: 17.6
CS(=O)(=O)c1cc(Br)ccc1S[C@@H]1N[C@H]2CC[C@@H](NN)C[C@@H]2N1: 22.4

C17H30N2O3S (±1.4 kJ/mol)

C[C@@H]1C[C@@H](N(N)C(=O)O)[C@H]2C[C@H](CC[C@H]3CCCCS3)CO[C@@H]21: 0.0
C[C@@H]1C[C@H](N(N)C(=O)O)[C@@H]2C[C@H](CC[C@H]3CCCCS3)CO[C@@H]21: 2.1
C[C@@H]1C[C@H](N(N)C(=O)O)[C@@H]2C[C@H](CC[C@H]3CCCCS3)CO[C@H]21: 3.6

C4H5FO (±0.7 kJ/mol)

O=CC/C=C\F: 0.0
O=CC/C=C/F: 4.7

C10H22N2 (±0.9 kJ/mol)

CC(C)[C@@]1(CN)CNC[C@@H](C)C1: 0.0
CC(C)[C@@]1(CN)CNC[C@H](C)C1: 11.5